**Calculated conformers (isolated molecules, atoms numbered as in the SMILES, hydrogens last, ±0.004 eV)**

**C[C@@]1(B(O)O)C[C@H](Cl)[C@@H](C(=O)OCS(C)(=O)=O)CC1(S)S**

conformer	shape	energy above the lowest (eV)
1	C1-C2-B3-O4 -83°; C2-B3-O4-H25 -6°; C2-B3-O5-H26 -176°; C7-C9-C10-O11 43°; C9-C10-O12-C13 -171°; C1 on C2 axial; B3 on C2 equatorial; Cl8 on C7 equatorial; C10 on C9 equatorial; S20 on C19 axial; S21 on C19 equatorial	0.000
2	C1-C2-B3-O4 97°; C2-B3-O4-H25 -176°; C2-B3-O5-H26 -11°; C7-C9-C10-O11 -139°; C9-C10-O12-C13 179°; C1 on C2 axial; B3 on C2 equatorial; Cl8 on C7 equatorial; C10 on C9 equatorial; S20 on C19 axial; S21 on C19 equatorial	0.041
3	C1-C2-B3-O4 -57°; C2-B3-O4-H25 -5°; C2-B3-O5-H26 -178°; C7-C9-C10-O11 45°; C9-C10-O12-C13 -177°; C1 on C2 axial; B3 on C2 equatorial; Cl8 on C7 equatorial; C10 on C9 equatorial; S20 on C19 axial; S21 on C19 equatorial	0.075
4	C1-C2-B3-O4 -56°; C2-B3-O4-H25 -179°; C2-B3-O5-H26 -179°; C7-C9-C10-O11 42°; C9-C10-O12-C13 -177°; C1 on C2 axial; B3 on C2 equatorial; Cl8 on C7 equatorial; C10 on C9 equatorial; S20 on C19 axial; S21 on C19 equatorial	0.197
5	C1-C2-B3-O4 -59°; C2-B3-O4-H25 179°; C2-B3-O5-H26 -179°; C7-C9-C10-O11 -144°; C9-C10-O12-C13 177°; C1 on C2 axial; B3 on C2 equatorial; Cl8 on C7 equatorial; C10 on C9 equatorial; S20 on C19 axial; S21 on C19 equatorial	0.205

**C[C@@]1(B(O)O)C[C@H](Cl)[C@H](C(=O)OCS(C)(=O)=O)CC1(S)S**

conformer	shape	energy above the lowest (eV)
1	C1-C2-B3-O4 54°; C2-B3-O4-H25 178°; C2-B3-O5-H26 -177°; C7-C9-C10-O11 53°; C9-C10-O12-C13 -179°; C1 on C2 equatorial; B3 on C2 axial; Cl8 on C7 axial; C10 on C9 equatorial; S20 on C19 equatorial; S21 on C19 axial	0.000
2	C1-C2-B3-O4 55°; C2-B3-O4-H25 177°; C2-B3-O5-H26 177°; C7-C9-C10-O11 -121°; C9-C10-O12-C13 179°; C1 on C2 equatorial; B3 on C2 axial; Cl8 on C7 axial; C10 on C9 equatorial; S20 on C19 axial; S21 on C19 equatorial	0.028
3	C1-C2-B3-O4 -126°; C2-B3-O4-H25 179°; C2-B3-O5-H26 177°; C7-C9-C10-O11 54°; C9-C10-O12-C13 -171°; C1 on C2 equatorial; B3 on C2 axial; Cl8 on C7 axial; C10 on C9 equatorial; S20 on C19 equatorial; S21 on C19 axial	0.109
4	C1-C2-B3-O4 52°; C2-B3-O4-H25 177°; C2-B3-O5-H26 -178°; C7-C9-C10-O11 57°; C9-C10-O12-C13 -180°; C1 on C2 equatorial; B3 on C2 axial; Cl8 on C7 axial; C10 on C9 equatorial; S20 on C19 equatorial; S21 on C19 axial	0.127
5	C1-C2-B3-O4 53°; C2-B3-O4-H25 177°; C2-B3-O5-H26 -179°; C7-C9-C10-O11 -129°; C9-C10-O12-C13 175°; C1 on C2 equatorial; B3 on C2 axial; Cl8 on C7 axial; C10 on C9 equatorial; S20 on C19 equatorial; S21 on C19 axial	0.150

**COC(=O)[C@@H](Cl)CCCC(=O)O**

conformer	shape	energy above the lowest (eV)
1	C1-O2-C3-O4 3°; O2-C3-C5-Cl6 86°; C3-C5-C7-C8 68°; C5-C7-C8-C9 -179°; C7-C8-C9-C10 -178°	0.000
2	C1-O2-C3-O4 0°; O2-C3-C5-Cl6 -65°; C3-C5-C7-C8 61°; C5-C7-C8-C9 -177°; C7-C8-C9-C10 72°	0.010
3	C1-O2-C3-O4 -2°; O2-C3-C5-Cl6 -59°; C3-C5-C7-C8 53°; C5-C7-C8-C9 60°; C7-C8-C9-C10 65°	0.025
4	C1-O2-C3-O4 3°; O2-C3-C5-Cl6 78°; C3-C5-C7-C8 176°; C5-C7-C8-C9 -177°; C7-C8-C9-C10 -70°	0.035
5	C1-O2-C3-O4 3°; O2-C3-C5-Cl6 83°; C3-C5-C7-C8 -176°; C5-C7-C8-C9 -57°; C7-C8-C9-C10 -174°	0.037

**N[C@@H]1CCC[C@@H](Cl)[C@@H]1C(=O)Nc1ccn[nH]1**

conformer	shape	energy above the lowest (eV)
1	H17-N1-C2-C3 -165°; C6-C8-C9-O10 24°; C8-C9-N11-C12 -178°; C9-N11-C12-C13 -180°; N1 on C2 equatorial; Cl7 on C6 axial; C9 on C8 axial; hydrogen bond N11-H···N1 1.87 Å; hydrogen bond N16-H···O10 2.07 Å	0.000
2	H17-N1-C2-C3 175°; C6-C8-C9-O10 -72°; C8-C9-N11-C12 -176°; C9-N11-C12-C13 175°; N1 on C2 axial; Cl7 on C6 equatorial; C9 on C8 equatorial; hydrogen bond N1-H···O10 2.10 Å; hydrogen bond N16-H···O10 2.08 Å	0.132
3	H17-N1-C2-C3 -81°; C6-C8-C9-O10 105°; C8-C9-N11-C12 180°; C9-N11-C12-C13 176°; N1 on C2 axial; Cl7 on C6 equatorial; C9 on C8 equatorial; hydrogen bond N11-H···N1 1.97 Å; hydrogen bond N16-H···O10 2.07 Å	0.157

**N[C@@H]1CCC[C@@H](Cl)[C@H]1C(=O)Nc1ccn[nH]1**

conformer	shape	energy above the lowest (eV)
1	H17-N1-C2-C3 58°; C6-C8-C9-O10 -38°; C8-C9-N11-C12 178°; C9-N11-C12-C13 -177°; N1 on C2 equatorial; Cl7 on C6 axial; C9 on C8 equatorial; hydrogen bond N11-H···N1 1.90 Å; hydrogen bond N16-H···O10 2.07 Å	0.000
2	H17-N1-C2-C3 -48°; C6-C8-C9-O10 112°; C8-C9-N11-C12 178°; C9-N11-C12-C13 179°; N1 on C2 equatorial; Cl7 on C6 axial; C9 on C8 equatorial; hydrogen bond N16-H···O10 2.08 Å	0.160
3	H17-N1-C2-C3 -54°; C6-C8-C9-O10 -84°; C8-C9-N11-C12 -175°; C9-N11-C12-C13 175°; N1 on C2 equatorial; Cl7 on C6 axial; C9 on C8 equatorial; hydrogen bond N16-H···O10 2.07 Å	0.172
4	H17-N1-C2-C3 -52°; C6-C8-C9-O10 120°; C8-C9-N11-C12 -179°; C9-N11-C12-C13 -178°; N1 on C2 axial; Cl7 on C6 equatorial; C9 on C8 axial; hydrogen bond N16-H···O10 2.08 Å	0.194
5	H17-N1-C2-C3 38°; C6-C8-C9-O10 110°; C8-C9-N11-C12 179°; C9-N11-C12-C13 -176°; N1 on C2 axial; Cl7 on C6 equatorial; C9 on C8 axial; hydrogen bond N16-H···O10 2.08 Å	0.255

**N[C@@H]1CCC[C@H](Cl)[C@@H]1C(=O)Nc1ccn[nH]1**

conformer	shape	energy above the lowest (eV)
1	H17-N1-C2-C3 -57°; C6-C8-C9-O10 64°; C8-C9-N11-C12 180°; C9-N11-C12-C13 -179°; N1 on C2 axial; Cl7 on C6 axial; C9 on C8 equatorial; hydrogen bond N11-H···N1 1.90 Å; hydrogen bond N16-H···O10 2.08 Å	0.000
2	H17-N1-C2-C3 61°; C6-C8-C9-O10 65°; C8-C9-N11-C12 178°; C9-N11-C12-C13 4°; N1 on C2 axial; Cl7 on C6 axial; C9 on C8 equatorial; hydrogen bond N11-H···N1 1.89 Å	0.195
3	H17-N1-C2-C3 -62°; C6-C8-C9-O10 54°; C8-C9-N11-C12 -179°; C9-N11-C12-C13 -178°; hydrogen bond N11-H···N1 1.84 Å; hydrogen bond N16-H···O10 2.07 Å	0.264
4	H17-N1-C2-C3 173°; C6-C8-C9-O10 28°; C8-C9-N11-C12 -176°; C9-N11-C12-C13 178°; N1 on C2 axial; Cl7 on C6 axial; C9 on C8 equatorial; hydrogen bond N16-H···O10 2.07 Å	0.305
5	H17-N1-C2-C3 65°; C6-C8-C9-O10 73°; C8-C9-N11-C12 177°; C9-N11-C12-C13 -177°; hydrogen bond N11-H···N1 1.95 Å; hydrogen bond N16-H···O10 2.08 Å	0.305